## Reaction thermochemistry (calculated, isolated molecules, 298.15 K, from a machine-learned potential, ±3 kJ/mol)

reaction: type | heat of reaction (kJ/mol) | ΔG (kJ/mol)
ON(c1cnncc1Cc1c[nH]cn1)C(F)F + ClCl -> ON(c1cnncc1Cc1nc[nH]c1Cl)C(F)F + Cl: chlorination of the aromatic ring | -104 | -101
ON(c1cnncc1Cc1c[nH]cn1)C(F)F + ClCl -> ON(c1cnnc(Cl)c1Cc1c[nH]cn1)C(F)F + Cl: chlorination of the aromatic ring | -121 | -120
ON=C(Br)C1CCCS1 + OO -> O=S1CCCC1C(Br)=NO + O: oxidation of the sulfur atom with hydrogen peroxide | -212 | -206
ON=C(Br)C1CCCS1 + Cl -> ON=C(Cl)C1CCCS1 + Br: exchange of bromine for chlorine | 6 | 5